## Proton affinities (calculated, isolated molecules, 298.15 K, ±2 kJ/mol)

### C=Cc1nc(F)c[nH]1

ion formed: atom | proton affinity (kJ/mol)
C=Cc1[nH]cc(F)[nH+]1: N | 916.0

### OCc1cnccn1

OCc1cncc[nH+]1: N | 906.9
OCc1c[nH+]ccn1: N | 896.6

### CC(=O)ON1CCOC(Br)C1

CC(=O)O[NH+]1CCOC(Br)C1: N | 912.8
CC(=O)ON1CC[OH+]C(Br)C1: O | 772.4

### CC(CCCc1ccccc1)OS(C)(=O)=O

CC(CCCc1ccccc1)OS(C)(=O)=[OH+]: O | 856.6
CC(CCCc1ccccc1)[OH+]S(C)(=O)=O: O | 805.1

### O=CC1CCCC(Cl)C1

[OH+]=CC1CCCC(Cl)C1: O | 826.9

### C=CCC(C(=O)NCC1CC1)[N+](=O)[O-]

C=CCC(C(=[OH+])NCC1CC1)[N+](=O)[O-]: O | 878.0